## Reaction enthalpies from bond strengths (calculated, gas phase, 298.15 K, bond dissociation enthalpies in kJ/mol, ±2 kJ/mol)

C=CC1CCN(F)C1 + OO (hydrogen peroxide) -> C=CO (vinyl alcohol) + OC1CCN(F)C1: ΔH -226.9 kJ/mol
  broken: C-C in C=CC1CCN(F)C1 411.5, O-O in OO (hydrogen peroxide) 209.5
  formed: C-O in C=CO (vinyl alcohol) 458.8, C-O in OC1CCN(F)C1 389.1